Bond dissociation enthalpies of CC(Br)C(=O)O (calculated, gas phase, 298.15 K, ±1.8 kJ/mol):

bond	radicals formed	bond dissociation enthalpy (kJ/mol)
C-C	[CH3] (methyl radical) + O=C(O)[CH]Br	352.8
C-Br	C[CH]C(=O)O + [Br] (bromine atom)	253.9
C-C	C[CH]Br + O=[C]O	367.3
C-O	CC(Br)[C]=O + [OH] (hydroxyl radical)	450.9
C-H	[CH2]C(Br)C(=O)O + [H] (hydrogen atom)	417.5
C-H	C[C](Br)C(=O)O + [H] (hydrogen atom)	388.0
O-H	CC(Br)C([O])=O + [H] (hydrogen atom)	460.7